**Geometry and vibrations, computed (isolated molecules, Å, at the energy minimum)**

O/N=C/[C@]12CCC[C@H]1N[C@@H](Oc1ccccc1)C2, C14H18N2O2:

Harmonic vibrations (cm^-1): 29, 39, 51, 75, 117, 154, 177, 180, 215, 241, 270, 317, 344, 375, 399, 420, 424, 430, 454, 482, 515, 552, 595, 609, 621, 645, 708, 743, 766, 775, 825, 837, 842, 853, 874, 904, 909, 932, 940, 964, 973, 980, 993, 998, 1012, 1017, 1019, 1042, 1048, 1066, 1097, 1103, 1135, 1166, 1171, 1177, 1197, 1214, 1232, 1244, 1270, 1288, 1293, 1312, 1322, 1334, 1343, 1346, 1358, 1362, 1382, 1391, 1398, 1441, 1462, 1480, 1490, 1493, 1498, 1515, 1533, 1633, 1652, 1699, 3029, 3043, 3052, 3066, 3070, 3077, 3087, 3094, 3114, 3130, 3134, 3183, 3189, 3202, 3206, 3213, 3581, 3845
Zero-point energy: 802.1 kJ/mol
Entropy at 298.15 K (vibrations below 60 cm^-1 counted as 60): 521.1 J/(mol K)
Rotational constants (GHz): 1.227, 0.210, 0.205

36
C14H18N2O2
H -1.7007 -1.7106 2.1858
C -0.6175 1.1167 1.3881
C 3.8942 -0.2358 -3.0014
C -0.6113 0.7950 -0.9974
H -1.0071 1.9982 1.9022
C 0.3120 -1.0799 1.7051
H 3.8277 -2.3758 -2.8076
C 3.1996 0.9451 -2.7887
H -5.0141 -0.5250 3.7216
H 1.3306 0.7811 2.3202
C 3.2992 -1.4462 -2.6496
H 3.6474 1.8922 -3.0551
C 0.3370 0.3324 2.2816
H -0.0646 0.3302 3.2978
N -0.0544 1.5317 0.0965
H 0.6708 -1.8264 2.4117
O -4.7018 0.1765 3.1464
C -1.7476 0.1100 1.0211
C 2.0306 -1.4713 -2.0941
H -3.4555 1.4070 1.6153
H 0.9507 1.6124 0.0841
C 1.3324 -0.2795 -1.8854
N -3.5446 -0.3887 2.5838
H 0.9380 -1.1338 0.8162
C 1.9216 0.9368 -2.2298
C -1.9716 0.3749 -0.4791
H -0.6665 1.4062 -1.8996
H 1.4057 1.8736 -2.0798
H -2.6652 1.2057 -0.6155
H 4.8845 -0.2176 -3.4319
C -3.0008 0.4294 1.7757
H 1.5561 -2.4017 -1.8165
H -2.3557 -0.4922 -1.0104
H -1.2867 -1.9676 0.4963
O 0.0905 -0.4128 -1.3466
C -1.1626 -1.2902 1.3389

O/N=C/[C@]12CCC[C@@H]1N[C@H](Oc1ccccc1)C2, C14H18N2O2:

Harmonic vibrations (cm^-1): 28, 52, 58, 89, 126, 134, 169, 177, 218, 236, 274, 288, 308, 397, 400, 410, 420, 434, 511, 516, 541, 554, 599, 621, 624, 649, 706, 744, 766, 768, 794, 812, 842, 852, 891, 893, 909, 915, 963, 973, 982, 982, 996, 998, 1008, 1017, 1044, 1049, 1056, 1080, 1104, 1114, 1168, 1170, 1182, 1191, 1197, 1202, 1221, 1257, 1266, 1279, 1285, 1294, 1306, 1324, 1327, 1340, 1346, 1361, 1370, 1378, 1420, 1446, 1465, 1484, 1489, 1492, 1500, 1518, 1532, 1638, 1651, 1692, 2986, 3041, 3056, 3058, 3067, 3073, 3114, 3116, 3125, 3131, 3137, 3184, 3190, 3204, 3209, 3213, 3501, 3844
Zero-point energy: 802.3 kJ/mol
Entropy at 298.15 K (vibrations below 60 cm^-1 counted as 60): 521.6 J/(mol K)
Rotational constants (GHz): 0.881, 0.228, 0.203

36
C14H18N2O2
H -0.7954 2.6690 0.0562
N -2.2701 -0.6171 -2.4465
C -0.1821 1.3090 -3.6901
H 1.8856 0.6399 -3.2482
C -0.9040 1.0781 -1.3952
C -0.9955 1.5973 0.0402
C 0.3828 -0.7982 2.4734
C 0.4352 -2.2755 4.3691
H 2.3641 -2.5757 5.2727
H 0.3036 2.1094 -4.2460
N 1.0917 0.3383 -0.2709
C 2.4582 -1.2434 3.5930
H -1.3461 -1.7737 3.2611
H 0.6911 1.5023 1.4541
C 0.6259 0.9732 -1.4943
C -1.5426 -0.2802 -1.4569
H -0.0830 -2.9251 5.0605
H -0.9557 2.9463 -2.4455
H 3.5255 -1.0905 3.6705
C -0.2793 -1.6386 3.3667
H -3.2905 -2.0510 -3.0612
C 0.1577 0.8432 0.7654
C -1.1853 1.8993 -2.6471
O -2.7566 -1.9242 -2.2742
H 0.9756 -0.6682 -0.3273
H 2.2767 0.0170 1.8571
C 1.8092 -2.0788 4.4906
H -1.3948 -0.9769 -0.6337
H -1.9382 1.4093 0.5487
H 0.6526 -0.5940 -2.9741
O -0.4045 -0.2176 1.5123
H -2.2138 1.8319 -2.9901
H 0.9831 2.0103 -1.4598
H -0.7064 0.6821 -4.4067
C 0.8696 0.4725 -2.8987
C 1.7560 -0.5997 2.5748